**Computed bond strengths (gas phase, 298.15 K, some bonds left out, from a machine-learned potential, ±0.5 kcal/mol)**

**NCC1CCCC(Cl)O1**

bond,radicals formed,bond dissociation enthalpy (kcal/mol)
C-C,[CH2]N + ClC1CCC[CH]O1,83.4
C-Cl,NCC1CCC[CH]O1 + [Cl] (chlorine atom),85.4
C-N,[NH2] (amino radical) + [CH2]C1CCCC(Cl)O1,88.4
C-H,N[CH]C1CCCC(Cl)O1 + [H] (hydrogen atom),92.3
C-H,NCC1CCC[C](Cl)O1 + [H] (hydrogen atom),96.8
C-H,NC[C]1CCCC(Cl)O1 + [H] (hydrogen atom),97.7
C-H,NCC1C[CH]CC(Cl)O1 + [H] (hydrogen atom),99.8
C-H,NCC1[CH]CCC(Cl)O1 + [H] (hydrogen atom),100.5
N-H,[NH]CC1CCCC(Cl)O1 + [H] (hydrogen atom),100.5

**NCC1CCCC(F)O1**

bond,radicals formed,bond dissociation enthalpy (kcal/mol)
C-C,[CH2]N + FC1CCC[CH]O1,83.2
C-N,[NH2] (amino radical) + [CH2]C1CCCC(F)O1,87.5
C-H,N[CH]C1CCCC(F)O1 + [H] (hydrogen atom),92.4
C-H,NC[C]1CCCC(F)O1 + [H] (hydrogen atom),97.0
C-H,NCC1CCC[C](F)O1 + [H] (hydrogen atom),98.7
C-H,NCC1C[CH]CC(F)O1 + [H] (hydrogen atom),99.6
N-H,[NH]CC1CCCC(F)O1 + [H] (hydrogen atom),100.4
C-H,NCC1[CH]CCC(F)O1 + [H] (hydrogen atom),100.6
C-F,NCC1CCC[CH]O1 + [F] (fluorine atom),118.5